Computed conformers (gas phase, atoms numbered as in the SMILES, hydrogens last, ±0.004 eV)

CCC/C(O)=C/c1ccc(C)cc1:

conformer  shape                                                                     ΔE (eV)
1          C1-C2-C3-C4 -64°; C2-C3-C4-O5 -62°; C3-C4-O5-H21 173°; C4-C6-C7-C8 -45°   0.000
2          C1-C2-C3-C4 -180°; C2-C3-C4-O5 63°; C3-C4-O5-H21 174°; C4-C6-C7-C8 136°   0.010
3          C1-C2-C3-C4 -179°; C2-C3-C4-O5 179°; C3-C4-O5-H21 174°; C4-C6-C7-C8 136°  0.025
4          C1-C2-C3-C4 -70°; C2-C3-C4-O5 169°; C3-C4-O5-H21 172°; C4-C6-C7-C8 136°   0.057
5          C1-C2-C3-C4 60°; C2-C3-C4-O5 62°; C3-C4-O5-H21 3°; C4-C6-C7-C8 -1°        0.074

CCC/C(O)=C\c1ccc(C)cc1:

conformer  shape                                                                      ΔE (eV)
1          C1-C2-C3-C4 -180°; C2-C3-C4-O5 72°; C3-C4-O5-H21 -178°; C4-C6-C7-C8 -142°  0.000
2          C1-C2-C3-C4 62°; C2-C3-C4-O5 61°; C3-C4-O5-H21 -178°; C4-C6-C7-C8 133°     0.020
3          C1-C2-C3-C4 179°; C2-C3-C4-O5 57°; C3-C4-O5-H21 180°; C4-C6-C7-C8 135°     0.031
4          C1-C2-C3-C4 60°; C2-C3-C4-O5 -102°; C3-C4-O5-H21 178°; C4-C6-C7-C8 54°     0.083
5          C1-C2-C3-C4 60°; C2-C3-C4-O5 -99°; C3-C4-O5-H21 178°; C4-C6-C7-C8 57°      0.083

CCC/C(O)=C/c1ccc(F)cc1:

conformer  shape                                                                     ΔE (eV)
1          C1-C2-C3-C4 61°; C2-C3-C4-O5 60°; C3-C4-O5-H21 173°; C4-C6-C7-C8 137°     0.000
2          C1-C2-C3-C4 180°; C2-C3-C4-O5 63°; C3-C4-O5-H21 174°; C4-C6-C7-C8 136°    0.007
3          C1-C2-C3-C4 -179°; C2-C3-C4-O5 180°; C3-C4-O5-H21 173°; C4-C6-C7-C8 135°  0.022
4          C1-C2-C3-C4 74°; C2-C3-C4-O5 -172°; C3-C4-O5-H21 175°; C4-C6-C7-C8 135°   0.056
5          C1-C2-C3-C4 -67°; C2-C3-C4-O5 78°; C3-C4-O5-H21 174°; C4-C6-C7-C8 -45°    0.057

CCC/C(O)=C/c1ccc(OC)cc1:

conformer  shape                                                                                          ΔE (eV)
1          C1-C2-C3-C4 -63°; C2-C3-C4-O5 -61°; C3-C4-O5-H22 173°; C4-C6-C7-C8 136°; C9-C10-O11-C12 0°     0.000
2          C1-C2-C3-C4 61°; C2-C3-C4-O5 60°; C3-C4-O5-H22 174°; C4-C6-C7-C8 -46°; C9-C10-O11-C12 180°     0.002
3          C1-C2-C3-C4 180°; C2-C3-C4-O5 63°; C3-C4-O5-H22 174°; C4-C6-C7-C8 135°; C9-C10-O11-C12 -180°   0.005
4          C1-C2-C3-C4 180°; C2-C3-C4-O5 -64°; C3-C4-O5-H22 172°; C4-C6-C7-C8 -45°; C9-C10-O11-C12 -179°  0.011
5          C1-C2-C3-C4 180°; C2-C3-C4-O5 -180°; C3-C4-O5-H22 -174°; C4-C6-C7-C8 46°; C9-C10-O11-C12 180°  0.026

CCC/C(O)=C\c1ccc(OC)cc1:

conformer  shape                                                                                            ΔE (eV)
1          C1-C2-C3-C4 -180°; C2-C3-C4-O5 71°; C3-C4-O5-H22 -178°; C4-C6-C7-C8 -139°; C9-C10-O11-C12 -179°  0.000
2          C1-C2-C3-C4 -180°; C2-C3-C4-O5 -71°; C3-C4-O5-H22 177°; C4-C6-C7-C8 140°; C9-C10-O11-C12 0°      0.002
3          C1-C2-C3-C4 -62°; C2-C3-C4-O5 -59°; C3-C4-O5-H22 180°; C4-C6-C7-C8 50°; C9-C10-O11-C12 -2°       0.017
4          C1-C2-C3-C4 -179°; C2-C3-C4-O5 -59°; C3-C4-O5-H22 -180°; C4-C6-C7-C8 -133°; C9-C10-O11-C12 0°    0.032
5          C1-C2-C3-C4 60°; C2-C3-C4-O5 -101°; C3-C4-O5-H22 177°; C4-C6-C7-C8 57°; C9-C10-O11-C12 0°        0.080

CCC/C(O)=C/c1ccc([N+](=O)[O-])cc1:

conformer  shape                                                                                           ΔE (eV)
1          C1-C2-C3-C4 -63°; C2-C3-C4-O5 -62°; C3-C4-O5-H23 172°; C4-C6-C7-C8 140°; C9-C10-N11-O12 180°    0.000
2          C1-C2-C3-C4 -180°; C2-C3-C4-O5 64°; C3-C4-O5-H23 173°; C4-C6-C7-C8 -40°; C9-C10-N11-O12 -178°   0.008
3          C1-C2-C3-C4 62°; C2-C3-C4-O5 62°; C3-C4-O5-H23 0°; C4-C6-C7-C8 0°; C9-C10-N11-O12 179°          0.010
4          C1-C2-C3-C4 -179°; C2-C3-C4-O5 178°; C3-C4-O5-H23 171°; C4-C6-C7-C8 142°; C9-C10-N11-O12 -180°  0.023
5          C1-C2-C3-C4 179°; C2-C3-C4-O5 -66°; C3-C4-O5-H23 -2°; C4-C6-C7-C8 0°; C9-C10-N11-O12 -179°      0.024